Bond dissociation enthalpies (computed, isolated molecules, 298.15 K, ±2 kJ/mol)

OCc1ccc(CO)nc1

bond,radicals formed,bond dissociation enthalpy (kJ/mol)
C-H,OCc1c[c]c(CO)nc1 + [H],473
C-H,OCc1[c]cc(CO)nc1 + [H],472
C-H,OCc1[c]nc(CO)cc1 + [H],453
O-H,[O]Cc1ccc(CO)cn1 + [H],446
O-H,[O]Cc1ccc(CO)nc1 + [H],442
C-C,[CH2]O + OCc1cc[c]cn1,420
C-C,OCc1cc[c]nc1 + [CH2]O,410
C-O,[CH2]c1ccc(CO)cn1 + [OH],354
C-H,O[CH]c1ccc(CO)nc1 + [H],350
C-O,[OH] + [CH2]c1ccc(CO)nc1,341
C-H,O[CH]c1ccc(CO)cn1 + [H],332

Oc1cccc(NCCc2ccccc2)c1

bond,radicals formed,bond dissociation enthalpy (kJ/mol)
C-H,Oc1[c]ccc(NCCc2ccccc2)c1 + [H],479
C-H,Oc1[c]c(NCCc2ccccc2)ccc1 + [H],475
C-H,Oc1cc[c]c(NCCc2ccccc2)c1 + [H],475
C-H,Oc1cccc(NCCc2cc[c]cc2)c1 + [H],472
C-H,Oc1cccc(NCCc2c[c]ccc2)c1 + [H],471
C-H,Oc1c[c]cc(NCCc2ccccc2)c1 + [H],470
C-H,Oc1cccc(NCCc2[c]cccc2)c1 + [H],470
C-O,[OH] + [c]1cccc(NCCc2ccccc2)c1,467
C-C,[CH2]CNc1cccc(O)c1 + [c]1ccccc1,438
C-N,Oc1c[c]ccc1 + [NH]CCc1ccccc1,429
C-H,Oc1cccc(N[CH]Cc2ccccc2)c1 + [H],384
C-H,Oc1cccc(NC[CH]c2ccccc2)c1 + [H],379
N-H,Oc1cccc([N]CCc2ccccc2)c1 + [H],376
O-H,[O]c1cccc(NCCc2ccccc2)c1 + [H],362
C-N,[NH]c1cccc(O)c1 + [CH2]Cc1ccccc1,315
C-C,[CH2]Nc1cccc(O)c1 + [CH2]c1ccccc1,295

COC(=O)c1cc2cccc(C(C)(C)C)c2[nH]1

bond,radicals formed,bond dissociation enthalpy (kJ/mol)
C-H,COC(=O)c1[c]c2cccc(C(C)(C)C)c2[nH]1 + [H],505
C-C,CO[C]=O + CC(C)(C)c1cccc2c[c][nH]c12,490
C-H,COC(=O)c1cc2[c]ccc(C(C)(C)C)c2[nH]1 + [H],475
C-H,COC(=O)c1cc2c[c]cc(C(C)(C)C)c2[nH]1 + [H],472
C-H,COC(=O)c1cc2cc[c]c(C(C)(C)C)c2[nH]1 + [H],465
C-O,C[O] + CC(C)(C)c1cccc2cc([C]=O)[nH]c12,423
C-H,[CH2]C(C)(C)c1cccc2cc(C(=O)OC)[nH]c12 + [H],420
C-H,[CH2]OC(=O)c1cc2cccc(C(C)(C)C)c2[nH]1 + [H],415
C-C,COC(=O)c1cc2ccc[c]c2[nH]1 + C[C](C)C,415
N-H,COC(=O)C1=Cc2cccc(C(C)(C)C)c2[N]1 + [H],397
C-O,[CH3] + CC(C)(C)c1cccc2cc(C([O])=O)[nH]c12,375
C-C,COC(=O)c1cc2cccc([C](C)C)c2[nH]1 + [CH3],315

CS(=O)(=O)c1coc([N+](=O)[O-])n1

bond,radicals formed,bond dissociation enthalpy (kJ/mol)
C-H,CS(=O)(=O)c1[c]oc([N+](=O)[O-])n1 + [H],521
C-H,[CH2]S(=O)(=O)c1coc([N+](=O)[O-])n1 + [H],439
C-S,C[S](=O)=O + O=[N+]([O-])c1n[c]co1,354
C-S,[CH3] + O=[N+]([O-])c1nc([S](=O)=O)co1,315
C-N,CS(=O)(=O)c1co[c]n1 + O=[N+][O-],280

CN=NCc1ccc(N)cc1

bond,radicals formed,bond dissociation enthalpy (kJ/mol)
C-H,CN=NCc1c[c]c(N)cc1 + [H],474
C-H,CN=NCc1[c]cc(N)cc1 + [H],472
C-N,CN=NCc1cc[c]cc1 + [NH2],436
C-C,[CH2]N=NC + Nc1cc[c]cc1,382
N-H,CN=NCc1ccc([NH])cc1 + [H],379
C-H,[CH2]N=NCc1ccc(N)cc1 + [H],372
C-H,CN=N[CH]c1ccc(N)cc1 + [H],319
C-N,[CH3] + [N]=NCc1ccc(N)cc1,220
C-N,CN=[N] + [CH2]c1ccc(N)cc1,170

COC(=O)C(N)C(N)=O

bond,radicals formed,bond dissociation enthalpy (kJ/mol)
N-H,COC(=O)C(N)C([NH])=O + [H],481
N-H,COC(=O)C([NH])C(N)=O + [H],426
C-O,C[O] + NC(=O)C(N)[C]=O,424
C-N,COC(=O)C(N)[C]=O + [NH2],423
C-H,[CH2]OC(=O)C(N)C(N)=O + [H],419
C-O,[CH3] + NC(=O)C(N)C([O])=O,372
C-N,COC(=O)[CH]C(N)=O + [NH2],329
C-C,CO[C]=O + N[CH]C(N)=O,315
C-H,COC(=O)[C](N)C(N)=O + [H],297
C-C,COC(=O)[CH]N + N[C]=O,286

C#CC1=CC(=O)OC1=O

bond,radicals formed,bond dissociation enthalpy (kJ/mol)
C-C,[C]#C + O=C1[C]=CC(=O)O1,605
C-H,[C]#CC1=CC(=O)OC1=O + [H],564
C-H,C#CC1=[C]C(=O)OC1=O + [H],502

CCN1CCC(S(C)(=O)=O)CC1

bond,radicals formed,bond dissociation enthalpy (kJ/mol)
C-H,[CH2]S(=O)(=O)C1CCN(CC)CC1 + [H],437
C-H,[CH2]CN1CCC(S(C)(=O)=O)CC1 + [H],423
C-H,CCN1C[CH]C(S(C)(=O)=O)CC1 + [H],419
C-H,CCN1CC[C](S(C)(=O)=O)CC1 + [H],408
C-H,C[CH]N1CCC(S(C)(=O)=O)CC1 + [H],387
C-H,CCN1[CH]CC(S(C)(=O)=O)CC1 + [H],385
C-C,[CH3] + [CH2]N1CCC(S(C)(=O)=O)CC1,343
C-N,[CH2]C + CS(=O)(=O)C1CC[N]CC1,341
C-S,CCN1CC[CH]CC1 + C[S](=O)=O,303
C-S,CCN1CCC([S](=O)=O)CC1 + [CH3],297